Calculated enthalpies of homolysis (isolated molecules, 298.15 K, ±2 kJ/mol)

CCc1ccc(P(=O)(OC)OC)o1

bond: radicals formed; enthalpy of homolysis (kJ/mol)
- C-C: methyl radical, [CH3] + [CH2]c1ccc(P(=O)(OC)OC)o1; 314
- C-C: ethyl radical, [CH2]C + COP(=O)(OC)c1cc[c]o1; 469
- C-P: CCc1cc[c]o1 + CO[P](=O)OC; 459
- O-P: CCc1ccc([P](=O)OC)o1 + methoxy radical, C[O]; 461
- C-O: CCc1ccc(P([O])(=O)OC)o1 + methyl radical, [CH3]; 366
- C-H: [CH2]Cc1ccc(P(=O)(OC)OC)o1 + hydrogen atom, [H]; 429
- C-H: C[CH]c1ccc(P(=O)(OC)OC)o1 + hydrogen atom, [H]; 353
- C-H: CCc1[c]cc(P(=O)(OC)OC)o1 + hydrogen atom, [H]; 502
- C-H: CCc1c[c]c(P(=O)(OC)OC)o1 + hydrogen atom, [H]; 505
- C-H: [CH2]OP(=O)(OC)c1ccc(CC)o1 + hydrogen atom, [H]; 417

CC(=O)OB(O)n1nnc(N)n1

- C-C: methyl radical, [CH3] + Nc1nnn(B(O)O[C]=O)n1; 411
- C-O: acetyl radical, C[C]=O + Nc1nnn(B([O])O)n1; 443
- B-O: CC([O])=O + Nc1nnn([B]O)n1; 574
- B-O: CC(=O)O[B]n1nnc(N)n1 + hydroxyl radical, [OH]; 648
- B-N: CC(=O)O[B]O + NC1=N[N]N=N1; 492
- C-N: CC(=O)OB(O)n1n[c]nn1 + amino radical, [NH2]; 488
- C-H: [CH2]C(=O)OB(O)n1nnc(N)n1 + hydrogen atom, [H]; 411
- O-H: CC(=O)OB([O])n1nnc(N)n1 + hydrogen atom, [H]; 505
- N-H: CC(=O)OB(O)n1nnc([NH])n1 + hydrogen atom, [H]; 409

CC(O)(C#N)CC(=O)O

- C-C: methyl radical, [CH3] + N#C[C](O)CC(=O)O; 332
- C-O: C[C](C#N)CC(=O)O + hydroxyl radical, [OH]; 368
- C-C: C[C](O)CC(=O)O + [C]#N; 467
- C-C: C[C](O)C#N + [CH2]C(=O)O; 313
- C-C: [CH2]C(C)(O)C#N + O=[C]O; 400
- C-O: CC(O)(C#N)C[C]=O + hydroxyl radical, [OH]; 466
- C-H: [CH2]C(O)(C#N)CC(=O)O + hydrogen atom, [H]; 437
- O-H: CC([O])(C#N)CC(=O)O + hydrogen atom, [H]; 470
- C-H: CC(O)(C#N)[CH]C(=O)O + hydrogen atom, [H]; 415
- O-H: CC(O)(C#N)CC([O])=O + hydrogen atom, [H]; 473

CSc1cc(Br)[nH]n1

- C-S: methyl radical, [CH3] + [S]c1cc(Br)[nH]n1; 289
- C-S: C[S] + Brc1c[c]n[nH]1; 383
- C-Br: CSc1c[c][nH]n1 + bromine atom, [Br]; 359
- C-H: [CH2]Sc1cc(Br)[nH]n1 + hydrogen atom, [H]; 398
- C-H: CSc1[c]c(Br)[nH]n1 + hydrogen atom, [H]; 511
- N-H: CSC1=N[N]C(Br)=C1 + hydrogen atom, [H]; 397

O=c1cc(O)cc[nH]1

- C-O: O=c1c[c]cc[nH]1 + hydroxyl radical, [OH]; 472
- C-H: O=c1[c]c(O)cc[nH]1 + hydrogen atom, [H]; 490
- O-H: [O]c1cc[nH]c(=O)c1 + hydrogen atom, [H]; 383
- C-H: O=c1cc(O)[c]c[nH]1 + hydrogen atom, [H]; 497
- C-H: O=c1cc(O)c[c][nH]1 + hydrogen atom, [H]; 476
- N-H: O=C1C=C(O)C=C[N]1 + hydrogen atom, [H]; 410

CS(=O)(=O)CSSCCl

- C-S: methyl radical, [CH3] + O=[S](=O)CSSCCl; 307
- C-S: C[S](=O)=O + [CH2]SSCCl; 275
- C-S: [CH2]S(C)(=O)=O + [S]SCCl; 263
- S-S: CS(=O)(=O)C[S] + [S]CCl; 284
- C-S: CS(=O)(=O)CS[S] + [CH2]Cl; 245
- C-Cl: [CH2]SSCS(C)(=O)=O + chlorine atom, [Cl]; 326
- C-H: [CH2]S(=O)(=O)CSSCCl + hydrogen atom, [H]; 439
- C-H: CS(=O)(=O)[CH]SSCCl + hydrogen atom, [H]; 406
- C-H: CS(=O)(=O)CSS[CH]Cl + hydrogen atom, [H]; 394

Cc1ccc(C(O)C=CC(=O)[SiH3])cc1

- C-C: methyl radical, [CH3] + O=C([SiH3])C=CC(O)c1cc[c]cc1; 433
- C-C: Cc1cc[c]cc1 + O=C([SiH3])C=C[CH]O; 336
- C-O: Cc1ccc([CH]C=CC(=O)[SiH3])cc1 + hydroxyl radical, [OH]; 309
- C-C: Cc1ccc([CH]O)cc1 + [CH]=CC(=O)[SiH3]; 360
- C-C: [CH]=CC(O)c1ccc(C)cc1 + O=[C][SiH3]; 373
- C-Si: Cc1ccc(C(O)C=C[C]=O)cc1 + [SiH3]; 297
- C-H: [CH2]c1ccc(C(O)C=CC(=O)[SiH3])cc1 + hydrogen atom, [H]; 375
- C-H: Cc1[c]cc(C(O)C=CC(=O)[SiH3])cc1 + hydrogen atom, [H]; 472
- C-H: Cc1c[c]c(C(O)C=CC(=O)[SiH3])cc1 + hydrogen atom, [H]; 471
- C-H: Cc1ccc([C](O)C=CC(=O)[SiH3])cc1 + hydrogen atom, [H]; 256
- O-H: Cc1ccc(C([O])C=CC(=O)[SiH3])cc1 + hydrogen atom, [H]; 448
- C-H: Cc1ccc(C(O)[C]=CC(=O)[SiH3])cc1 + hydrogen atom, [H]; 455
- C-H: Cc1ccc(C(O)C=[C]C(=O)[SiH3])cc1 + hydrogen atom, [H]; 447
- Si-H: Cc1ccc(C(O)C=CC(=O)[SiH2])cc1 + hydrogen atom, [H]; 373

CC(C)(C)CC(=O)OC(=O)CC(F)F

- C-C: methyl radical, [CH3] + C[C](C)CC(=O)OC(=O)CC(F)F; 362
- C-C: tert-butyl radical, C[C](C)C + [CH2]C(=O)OC(=O)CC(F)F; 349
- C-C: [CH2]C(C)(C)C + O=[C]OC(=O)CC(F)F; 383
- C-O: CC(C)(C)C[C]=O + [O]C(=O)CC(F)F; 382
- C-O: CC(C)(C)CC([O])=O + O=[C]CC(F)F; 378
- C-C: CC(C)(C)CC(=O)O[C]=O + [CH2]C(F)F; 377
- C-C: [CH2]C(=O)OC(=O)CC(C)(C)C + F[CH]F; 375
- C-F: CC(C)(C)CC(=O)OC(=O)C[CH]F + fluorine atom, [F]; 506
- C-H: [CH2]C(C)(C)CC(=O)OC(=O)CC(F)F + hydrogen atom, [H]; 430
- C-H: CC(C)(C)[CH]C(=O)OC(=O)CC(F)F + hydrogen atom, [H]; 392
- C-H: CC(C)(C)CC(=O)OC(=O)[CH]C(F)F + hydrogen atom, [H]; 410
- C-H: CC(C)(C)CC(=O)OC(=O)C[C](F)F + hydrogen atom, [H]; 429